# Electron affinities of radicals (computed, gas phase, 298.15 K, ±1.9 kJ/mol)

radical: anion, electron affinity (kJ/mol)
- C=CC=C([O])CC1CC1: C=CC=C([O-])CC1CC1, 183.4
- C=CCC(=C)[O]: C=CCC(=C)[O-], 189.0
- C=CCCC(=C)[O]: C=CCCC(=C)[O-], 189.8
- CC(=O)C=C([O])CCF: CC(=O)C=C([O-])CCF, 295.5
- [CH2]C(=O)CC=C(C)O: [CH2-]C(=O)CC=C(C)O, 244.0
- CC(=O)[CH]C=C(C)O: CC(=O)[CH-]C=C(C)O, 168.2
- CC(=O)CC=C(C)[O]: CC(=O)CC=C(C)[O-], 211.5
- [CH2]C(=O)NC=C(C)O: [CH2-]C(=O)NC=C(C)O, 195.0
- CC(=O)[N]C=C(C)O: CC(=O)[N-]C=C(C)O, 213.9
- CC(=O)NC=C(C)[O]: CC(=O)NC=C(C)[O-], 175.0
- [CH2]C(=O)NC=C(O)CF: [CH2-]C(=O)NC=C(O)CF, 212.1
- CC(=O)[N]C=C(O)CF: CC(=O)[N-]C=C(O)CF, 244.5
- CC(=O)NC=C([O])CF: CC(=O)NC=C([O-])CF, 197.7